**Vibrations, calculated (gas phase, harmonic)**

FC[C@@H]1CC[C@H](Oc2ccccc2)C1, C12H15FO

Frequencies (harmonic, cm-1): 23, 59, 64, 104, 139, 188, 230, 247, 319, 358, 375, 420, 448, 461, 518, 578, 622, 639, 704, 744, 764, 809, 833, 841, 855, 900, 909, 918, 945, 978, 990, 996, 1014, 1024, 1029, 1048, 1054, 1076, 1103, 1120, 1139, 1170, 1194, 1214, 1222, 1245, 1264, 1278, 1300, 1312, 1328, 1339, 1348, 1357, 1365, 1384, 1392, 1427, 1482, 1490, 1494, 1506, 1520, 1532, 1636, 1651, 3046, 3051, 3053, 3056, 3066, 3073, 3105, 3112, 3117, 3124, 3183, 3190, 3202, 3211, 3221
Zero-point energy: 651 kJ/mol
Entropy at 298.15 K (vibrations below 60 cm^-1 counted as 60): 461.5 J/(mol K)
Rotational constants (GHz): 1.149, 0.428, 0.378

Cc1ccc(B(O)O)c(O)c1, C7H9BO3

Frequencies (harmonic, cm-1): 38, 67, 90, 181, 216, 257, 311, 326, 376, 378, 442, 501, 515, 527, 575, 594, 602, 658, 679, 745, 762, 824, 888, 949, 966, 984, 1007, 1030, 1061, 1099, 1162, 1186, 1258, 1271, 1333, 1356, 1381, 1415, 1416, 1479, 1497, 1504, 1548, 1613, 1679, 3039, 3106, 3130, 3177, 3187, 3196, 3733, 3884, 3888
Zero-point energy: 413 kJ/mol
Entropy at 298.15 K (vibrations below 60 cm^-1 counted as 60): 422.1 J/(mol K)
Rotational constants (GHz): 2.236, 0.739, 0.557

CS(=O)(=O)[C@@](N)(O)CF, C3H8FNO3S

Frequencies (harmonic, cm-1): 70, 111, 172, 194, 198, 210, 254, 296, 314, 327, 365, 405, 441, 506, 524, 609, 641, 787, 888, 921, 981, 990, 1045, 1063, 1118, 1178, 1219, 1285, 1331, 1351, 1357, 1392, 1440, 1454, 1469, 1499, 1668, 3071, 3071, 3139, 3177, 3200, 3483, 3582, 3803
Zero-point energy: 339 kJ/mol
Entropy at 298.15 K (vibrations below 60 cm^-1 counted as 60): 411.1 J/(mol K)
Rotational constants (GHz): 1.827, 1.380, 1.165

CC(C)(CC#Cc1ccccc1)/C(=N/O)c1nc(Br)co1, C16H15BrN2O2

Frequencies (harmonic, cm-1): 8, 22, 27, 39, 62, 81, 106, 121, 124, 175, 192, 233, 237, 254, 290, 303, 308, 330, 354, 364, 383, 388, 407, 408, 426, 478, 506, 535, 556, 576, 617, 630, 643, 650, 703, 722, 731, 765, 769, 783, 848, 861, 922, 938, 942, 964, 973, 984, 992, 1007, 1007, 1019, 1032, 1045, 1052, 1098, 1109, 1140, 1173, 1175, 1187, 1198, 1215, 1237, 1267, 1285, 1307, 1318, 1345, 1355, 1356, 1404, 1425, 1476, 1481, 1492, 1496, 1508, 1518, 1531, 1546, 1569, 1577, 1606, 1620, 1649, 2296, 3038, 3043, 3050, 3098, 3112, 3124, 3132, 3143, 3181, 3186, 3195, 3203, 3210, 3313, 3408
Zero-point energy: 731 kJ/mol
Entropy at 298.15 K (vibrations below 60 cm^-1 counted as 60): 607.9 J/(mol K)
Rotational constants (GHz): 0.257, 0.177, 0.125